## Bonds broken and formed (computed, gas phase, 298.15 K, bond dissociation enthalpies in kcal/mol, from a machine-learned potential, ±0.6 kcal/mol)

CC(C)(C)C(Br)CC1CCC1 + hydrogen bromide (Br) → BrCC1CCC1 + CC(C)(C)CBr: ΔH 4.0 kcal/mol
  broken: C-C in CC(C)(C)C(Br)CC1CCC1 87.2, Br-H in hydrogen bromide (Br) 87.2
  formed: C-Br in BrCC1CCC1 71.0, C-H in CC(C)(C)CBr 99.4

N#Cc1ccc(C2COO2)cc1 + hydrogen bromide (Br) → BrC1COO1 + benzonitrile (N#Cc1ccccc1): ΔH 7.5 kcal/mol
  broken: C-C in N#Cc1ccc(C2COO2)cc1 101.3, Br-H in hydrogen bromide (Br) 87.2
  formed: C-Br in BrC1COO1 67.8, C-H in benzonitrile (N#Cc1ccccc1) 113.2